# Calculated conformers (gas phase, atoms numbered as in the SMILES, hydrogens last, ±0.004 eV)

## O=[N+]([O-])c1ccc(/N=C/C=C\C(F)F)cc1

conformer: shape | relative energy (eV)
1: O1-N2-C4-C5 180°; C6-C7-N8-C9 43°; N8-C9-C10-C11 178°; C10-C11-C12-F13 -38° | 0.000
2: O1-N2-C4-C5 3°; C6-C7-N8-C9 -140°; N8-C9-C10-C11 178°; C10-C11-C12-F13 -59° | 0.010
3: O1-N2-C4-C5 -179°; C6-C7-N8-C9 -45°; N8-C9-C10-C11 -19°; C10-C11-C12-F13 -138° | 0.044
4: O1-N2-C4-C5 -1°; C6-C7-N8-C9 139°; N8-C9-C10-C11 -11°; C10-C11-C12-F13 94° | 0.045
5: O1-N2-C4-C5 1°; C6-C7-N8-C9 -94°; N8-C9-C10-C11 54°; C10-C11-C12-F13 -93° | 0.297

## O=[N+]([O-])c1ccc(/N=C\C=C/C(F)F)cc1

1: O1-N2-C4-C5 0°; C6-C7-N8-C9 85°; N8-C9-C10-C11 -178°; C10-C11-C12-F13 -123° | 0.000
2: O1-N2-C4-C5 179°; C6-C7-N8-C9 -119°; N8-C9-C10-C11 -175°; C10-C11-C12-F13 -179° | 0.019
3: O1-N2-C4-C5 1°; C6-C7-N8-C9 -117°; N8-C9-C10-C11 -173°; C10-C11-C12-F13 -67° | 0.042

## O=[N+]([O-])c1ccc(/N=C\C=C\C(F)F)cc1

1: O1-N2-C4-C5 180°; C6-C7-N8-C9 92°; N8-C9-C10-C11 180°; C10-C11-C12-F13 -122° | 0.000
2: O1-N2-C4-C5 1°; C6-C7-N8-C9 76°; N8-C9-C10-C11 180°; C10-C11-C12-F13 -10° | 0.013
3: O1-N2-C4-C5 -1°; C6-C7-N8-C9 65°; N8-C9-C10-C11 -177°; C10-C11-C12-F13 -126° | 0.013
4: O1-N2-C4-C5 -178°; C6-C7-N8-C9 -71°; N8-C9-C10-C11 -33°; C10-C11-C12-F13 5° | 0.155

## O=[N+]([O-])c1ccc(/N=C/C=C/CCl)cc1

1: O1-N2-C4-C5 0°; C6-C7-N8-C9 47°; N8-C9-C10-C11 -180°; C10-C11-C12-Cl13 -120° | 0.000
2: O1-N2-C4-C5 0°; C6-C7-N8-C9 -92°; N8-C9-C10-C11 -180°; C10-C11-C12-Cl13 0° | 0.066
3: O1-N2-C4-C5 0°; C6-C7-N8-C9 -136°; N8-C9-C10-C11 2°; C10-C11-C12-Cl13 0° | 0.102
4: O1-N2-C4-C5 -1°; C6-C7-N8-C9 46°; N8-C9-C10-C11 -4°; C10-C11-C12-Cl13 118° | 0.110

## O=[N+]([O-])c1ccc(/N=C/C=C\CCl)cc1

1: O1-N2-C4-C5 2°; C6-C7-N8-C9 -137°; N8-C9-C10-C11 -178°; C10-C11-C12-Cl13 -112° | 0.000
2: O1-N2-C4-C5 0°; C6-C7-N8-C9 -136°; N8-C9-C10-C11 -15°; C10-C11-C12-Cl13 -153° | 0.059

## O=[N+]([O-])c1ccc(/N=C\C=C/CCl)cc1

1: O1-N2-C4-C5 2°; C6-C7-N8-C9 -94°; N8-C9-C10-C11 -178°; C10-C11-C12-Cl13 -112° | 0.000
2: O1-N2-C4-C5 -2°; C6-C7-N8-C9 130°; N8-C9-C10-C11 -57°; C10-C11-C12-Cl13 121° | 0.092